Reaction energies (computed, isolated molecules, 298.15 K, ±0.7 kcal/mol)

reaction: type | heat of reaction (kcal/mol)
C=CC(C=O)c1ccc(N)cc1 + methane, C = C=CCC=O + Cc1ccc(N)cc1: exchange of groups with methane | 4.3
C=CC(C=O)c1ccc(N)cc1 + hydroxylamine, NO = C=CC(C=NO)c1ccc(N)cc1 + water, O: oxime formation | -12.1
C=CC(C=O)c1ccc(N)cc1 + water, O = C=CC(c1ccc(N)cc1)C(O)O: hydration of the carbonyl group | -8.2
C=CC(C=O)c1ccc(N)cc1 + bromine, BrBr = Nc1ccc(C(C=O)C(Br)CBr)cc1: addition of bromine to the C=C bond | -30.2
C=CC(C=O)c1ccc(N)cc1 + hydrogen peroxide, OO = C=CC(C(=O)O)c1ccc(N)cc1 + water, O: oxidation of the C(=O)-H group with hydrogen peroxide | -87.5
C=CC(C=O)c1ccc(N)cc1 + water, O = CC(O)C(C=O)c1ccc(N)cc1: addition of water to the C=C bond | -15.7
C=CC(C=O)c1ccc(N)cc1 + nitric acid, O[N+](=O)[O-] = C=CC(C=O)c1ccc(N)c([N+](=O)[O-])c1 + water, O: nitration of the aromatic ring with nitric acid | -32.0
C=CC(C=O)c1ccc(N)cc1 + water, O = Nc1ccc(C(C=O)CCO)cc1: addition of water to the C=C bond | -10.7